**Calculated geometry and vibrations (isolated molecules, Å, at the energy minimum)**

**CSC(=O)CC(C)(C)C, C7H14OS**

Frequencies (harmonic, cm-1): 38, 67, 101, 107, 180, 216, 238, 257, 279, 292, 308, 359, 394, 413, 437, 510, 589, 724, 754, 782, 909, 936, 953, 955, 966, 981, 984, 1046, 1060, 1092, 1193, 1244, 1277, 1315, 1351, 1356, 1403, 1408, 1433, 1468, 1474, 1479, 1485, 1489, 1492, 1511, 1514, 1522, 1738, 3024, 3027, 3031, 3037, 3064, 3090, 3099, 3102, 3104, 3106, 3108, 3132, 3164, 3166
Zero-point energy: 124.8 kcal/mol
Entropy at 298.15 K (vibrations below 60 cm^-1 counted as 60): 440.9 J/(mol K)
Rotational constants (GHz): 2.673, 0.775, 0.713

23
C7H14OS
C 2.0047 1.4070 2.9663
S 1.6367 -0.1323 2.1153
C 0.0794 0.3177 1.4000
O -0.4232 1.4022 1.5790
C -0.5292 -0.7746 0.5538
C -0.5594 -0.4535 -0.9550
C -1.0486 -1.7080 -1.6757
C -1.5170 0.6989 -1.2466
C 0.8406 -0.1002 -1.4517
H 2.9789 1.2841 3.4314
H 1.2500 1.6039 3.7212
H 2.0284 2.2261 2.2541
H 0.0287 -1.7000 0.7121
H -1.5503 -0.9281 0.9091
H -1.1040 -1.5288 -2.7499
H -0.3721 -2.5469 -1.5063
H -2.0424 -1.9952 -1.3295
H -1.2087 1.6117 -0.7417
H -2.5272 0.4564 -0.9136
H -1.5500 0.8880 -2.3206
H 1.5511 -0.8991 -1.2342
H 0.8240 0.0560 -2.5308
H 1.2096 0.8146 -0.9867

**CSC(=O)CC1CCC1, C7H12OS**

Frequencies (harmonic, cm-1): 21, 56, 90, 96, 147, 167, 229, 280, 371, 395, 505, 563, 632, 728, 753, 772, 805, 892, 917, 937, 968, 976, 981, 989, 1040, 1074, 1128, 1158, 1199, 1224, 1259, 1262, 1268, 1275, 1302, 1327, 1355, 1390, 1468, 1476, 1478, 1484, 1491, 1518, 1738, 3040, 3052, 3054, 3066, 3071, 3072, 3096, 3116, 3119, 3135, 3166, 3168
Zero-point energy: 112.0 kcal/mol
Entropy at 298.15 K (vibrations below 60 cm^-1 counted as 60): 424.2 J/(mol K)
Rotational constants (GHz): 3.183, 0.677, 0.645

21
C7H12OS
C 0.0456 -3.8774 -0.0683
S -0.9936 -2.4517 0.2751
C -0.2886 -1.3207 -0.8875
O 0.6208 -1.6237 -1.6230
C -0.8980 0.0601 -0.8460
C 0.1327 1.0712 -0.3769
C -0.3105 2.5330 -0.1550
C 0.6438 2.5823 1.0589
C 0.5913 1.0394 1.0985
H 1.0829 -3.6370 0.1426
H -0.2944 -4.6805 0.5792
H -0.0561 -4.1648 -1.1100
H -1.2296 0.3006 -1.8579
H -1.7667 0.0722 -0.1848
H 0.9997 1.0359 -1.0373
H -1.3523 2.5744 0.1658
H -0.1579 3.2418 -0.9659
H 1.6314 2.9353 0.7671
H 0.3164 3.1264 1.9412
H -0.2169 0.6898 1.7428
H 1.4999 0.4935 1.3416

**CSC(=O)CCC(C)=O, C6H10O2S**

Frequencies (harmonic, cm-1): 20, 47, 65, 111, 118, 127, 178, 245, 296, 302, 428, 462, 495, 518, 604, 711, 746, 770, 875, 941, 967, 983, 992, 1023, 1048, 1099, 1193, 1220, 1255, 1355, 1374, 1391, 1412, 1448, 1457, 1469, 1475, 1480, 1487, 1738, 1778, 3043, 3046, 3060, 3066, 3098, 3115, 3116, 3165, 3166, 3168
Zero-point energy: 95.4 kcal/mol
Entropy at 298.15 K (vibrations below 60 cm^-1 counted as 60): 441.1 J/(mol K)
Rotational constants (GHz): 3.040, 0.699, 0.677

19
C6H10O2S
C 2.1862 0.5896 2.8815
S 2.4042 0.9233 1.1287
C 0.7268 0.7353 0.6109
O -0.1643 0.4384 1.3713
C 0.5084 1.0156 -0.8607
C -0.8190 0.4550 -1.3281
C -0.8517 -1.0583 -1.2665
C -2.2061 -1.7022 -1.3825
O 0.1624 -1.7056 -1.1297
H 3.1700 0.6638 3.3364
H 1.5138 1.3195 3.3210
H 1.7838 -0.4090 3.0180
H 1.3358 0.5899 -1.4269
H 0.5387 2.0986 -0.9938
H -1.6418 0.8487 -0.7310
H -1.0133 0.7451 -2.3638
H -2.0998 -2.7686 -1.5525
H -2.7872 -1.2440 -2.1823
H -2.7469 -1.5352 -0.4500